**Bond dissociation enthalpies (calculated, isolated molecules, 298.15 K, ±1.8 kJ/mol)**

**C=C(C)CCCC**

bond	radicals formed	bond dissociation enthalpy (kJ/mol)
C-H	[CH]=C(C)CCCC + [H] (hydrogen atom)	468.4
C-H	[CH2]CCCC(=C)C + [H] (hydrogen atom)	423.8
C-C	C=[C]CCCC + [CH3] (methyl radical)	414.0
C-H	C=C(C)C[CH]CC + [H] (hydrogen atom)	413.6
C-H	C=C(C)CC[CH]C + [H] (hydrogen atom)	412.3
C-C	C=[C]C + [CH2]CCC	410.3
C-C	[CH2]CCC(=C)C + [CH3] (methyl radical)	373.5
C-C	[CH2]CC(=C)C + [CH2]C (ethyl radical)	370.7
C-H	[CH2]C(=C)CCCC + [H] (hydrogen atom)	370.4
C-H	C=C(C)[CH]CCC + [H] (hydrogen atom)	363.3
C-C	[CH2]C(=C)C + [CH2]CC	317.2

**C=C(C)CCCN**

bond	radicals formed	bond dissociation enthalpy (kJ/mol)
C-H	[CH]=C(C)CCCN + [H] (hydrogen atom)	467.9
N-H	C=C(C)CCC[NH] + [H] (hydrogen atom)	415.8
C-H	C=C(C)C[CH]CN + [H] (hydrogen atom)	414.7
C-C	C=[C]CCCN + [CH3] (methyl radical)	413.9
C-C	C=[C]C + [CH2]CCN	411.5
C-H	C=C(C)CC[CH]N + [H] (hydrogen atom)	385.3
C-H	[CH2]C(=C)CCCN + [H] (hydrogen atom)	369.7
C-H	C=C(C)[CH]CCN + [H] (hydrogen atom)	363.9
C-N	[CH2]CCC(=C)C + [NH2] (amino radical)	357.9
C-C	[CH2]CC(=C)C + [CH2]N	344.1
C-C	[CH2]C(=C)C + [CH2]CN	319.5

**C=C(C)CCN**

bond	radicals formed	bond dissociation enthalpy (kJ/mol)
C-H	[CH]=C(C)CCN + [H] (hydrogen atom)	468.2
N-H	C=C(C)CC[NH] + [H] (hydrogen atom)	419.5
C-C	C=[C]C + [CH2]CN	414.0
C-C	C=[C]CCN + [CH3] (methyl radical)	413.8
C-H	C=C(C)C[CH]N + [H] (hydrogen atom)	381.3
C-H	[CH2]C(=C)CCN + [H] (hydrogen atom)	369.7
C-H	C=C(C)[CH]CN + [H] (hydrogen atom)	368.3
C-N	[CH2]CC(=C)C + [NH2] (amino radical)	360.2
C-C	[CH2]C(=C)C + [CH2]N	290.4

**C=C(C)CCP(C)C**

bond	radicals formed	bond dissociation enthalpy (kJ/mol)
C-H	[CH]=C(C)CCP(C)C + [H] (hydrogen atom)	467.6
C-C	C=[C]CCP(C)C + [CH3] (methyl radical)	414.6
C-H	[CH2]P(C)CCC(=C)C + [H] (hydrogen atom)	407.5
C-C	C=[C]C + [CH2]CP(C)C	404.6
C-H	C=C(C)C[CH]P(C)C + [H] (hydrogen atom)	399.0
C-H	[CH2]C(=C)CCP(C)C + [H] (hydrogen atom)	370.7
C-H	C=C(C)[CH]CP(C)C + [H] (hydrogen atom)	356.2
C-P	C=C(C)CC[P]C + [CH3] (methyl radical)	310.5
C-P	[CH2]CC(=C)C + C[P]C	304.3
C-C	[CH2]C(=C)C + [CH2]P(C)C	296.3

**C=CCCC#N**

bond	radicals formed	bond dissociation enthalpy (kJ/mol)
C-C	[CH2]CC=C + [C]#N	506.8
C-H	[CH]=CCCC#N + [H] (hydrogen atom)	463.5
C-H	C=[C]CCC#N + [H] (hydrogen atom)	453.9
C-C	[CH]=C (vinyl radical) + [CH2]CC#N	424.4
C-H	C=CC[CH]C#N + [H] (hydrogen atom)	390.5
C-H	C=C[CH]CC#N + [H] (hydrogen atom)	362.2
C-C	[CH2]C=C (allyl radical) + [CH2]C#N	286.7

**C=CCCC=C**

bond	radicals formed	bond dissociation enthalpy (kJ/mol)
C-H	[CH]=CCCC=C + [H] (hydrogen atom)	464.3
C-H	C=[C]CCC=C + [H] (hydrogen atom)	450.2
C-C	[CH]=C (vinyl radical) + [CH2]CC=C	420.3
C-H	C=C[CH]CC=C + [H] (hydrogen atom)	357.9
C-C	[CH2]C=C (allyl radical) + [CH2]C=C (allyl radical)	251.4